Reaction enthalpies from bond strengths, computed (isolated molecules, 298.15 K, bond dissociation enthalpies in kJ/mol, machine-learned potential, ±2 kJ/mol)

C=CCC=NCN(C)C + S → C=CCC=NCS + CNC
Broken: C-N in C=CCC=NCN(C)C 292.6, S-H in S 380.5
Formed: C-S in C=CCC=NCS 262.4, N-H in CNC 392.6
ΔH = 673.1 - 655.0 = 18.1 kJ/mol

COCC(O)CCl + S → SCCl + COCCO
Broken: C-C in COCC(O)CCl 358.8, S-H in S 380.5
Formed: C-S in SCCl 297.5, C-H in COCCO 397.9
ΔH = 739.3 - 695.4 = 43.9 kJ/mol

C=CC(=O)OCCCO + OO → OCCO + C=CC(=O)OCO
Broken: C-C in C=CC(=O)OCCCO 387.5, O-O in OO 209.5
Formed: C-O in OCCO 400.5, C-O in C=CC(=O)OCO 419.5
ΔH = 597.0 - 820.0 = -223.0 kJ/mol

C#CCOC(=O)CC#N + O → N#CCC(=O)OCO + C#C
Broken: C-C in C#CCOC(=O)CC#N 508.1, O-H in O 496.4
Formed: C-O in N#CCC(=O)OCO 422.8, C-H in C#C 557.2
ΔH = 1004.5 - 980.0 = 24.5 kJ/mol